## Calculated isomers (isolated molecules, 298.15 K)

### C10H14O2 (±0.2 kcal/mol)

isomer	enthalpy above the lowest of these (kcal/mol)
C=C[C@H](C=O)C[C@H](C=C)[C@@H]1CO1	0.9
C=C[C@H](C=O)C[C@@H](C=C)[C@@H]1CO1	0.8
C=C[C@H](C=O)C[C@@H](C=C)[C@H]1CO1	0.4
C=C[C@H](C=O)C[C@H](C=C)[C@H]1CO1	0.0

### C15H18N4O3 (±0.3 kcal/mol)

isomer	enthalpy above the lowest of these (kcal/mol)
O=C(O[C@H]1CC[C@@H]2C[C@H](NO)N[C@H]21)c1[nH]cc2ncccc12	11.0
O=C(O[C@H]1CC[C@H]2C[C@H](NO)N[C@@H]21)c1[nH]cc2ncccc12	10.5
O=C(O[C@H]1CC[C@@H]2C[C@H](NO)N[C@@H]21)c1[nH]cc2ncccc12	1.1
O=C(O[C@H]1CC[C@H]2C[C@@H](NO)N[C@H]21)c1[nH]cc2ncccc12	0.0

### C16H31NO2SSi (±0.3 kcal/mol)

isomer	enthalpy above the lowest of these (kcal/mol)
C[C@H]1SCC[C@H]1C(=O)C[C@@H](N)[C@@H]1CC[C@H]([Si](C)(C)C)CO1	2.4
C[C@H]1SCC[C@H]1C(=O)C[C@@H](N)[C@H]1CC[C@@H]([Si](C)(C)C)CO1	2.3
C[C@H]1SCC[C@H]1C(=O)C[C@@H](N)[C@H]1CC[C@H]([Si](C)(C)C)CO1	0.9
C[C@H]1SCC[C@@H]1C(=O)C[C@@H](N)[C@H]1CC[C@H]([Si](C)(C)C)CO1	0.0

### C16H23FN2O3S (±0.3 kcal/mol)

isomer	enthalpy above the lowest of these (kcal/mol)
CC(=O)N[C@]1(O[C@]2(C#N)C[C@H](C(C)(C)F)C[C@H]3OCC[C@@H]32)CS1	4.7
CC(=O)N[C@]1(O[C@@]2(C#N)C[C@H](C(C)(C)F)C[C@H]3OCC[C@H]32)CS1	2.0
CC(=O)N[C@]1(O[C@]2(C#N)C[C@@H](C(C)(C)F)C[C@@H]3OCC[C@@H]32)CS1	1.9
CC(=O)N[C@]1(O[C@@]2(C#N)C[C@H](C(C)(C)F)C[C@@H]3OCC[C@H]32)CS1	0.0

### C19H32N2 (±0.9 kcal/mol)

isomer	enthalpy above the lowest of these (kcal/mol)
CN[C@@H]1C[C@H](C#C[C@H]2CC[C@@H]3C[C@H](N(C)C)CC[C@@H]3C2)C1	59.5
CC(C)(C)[C@H]1CCCN(C#N)[C@H]2CCCC[C@@H]3CC[C@@]32C1	25.3
Cn1ccc(CCC[C@H]2CC[C@@H]3NCCCCC[C@H]3C2)c1	8.5
CNc1ccc(CNCC[C@H]2CC[C@@H](C(C)(C)C)C2)cc1	0.0

### C6H5Br (±0.3 kcal/mol)

isomer	enthalpy above the lowest of these (kcal/mol)
CC#CCC#CBr	86.6
bromobenzene, Brc1ccccc1	0.0

### C3H8NOP (±0.16 kcal/mol)

isomer	enthalpy above the lowest of these (kcal/mol)
CP(C)/C=N\O	0.2
CP(C)/C=N/O	0.0

### C14H15OP (±0.7 kcal/mol)

isomer	enthalpy above the lowest of these (kcal/mol)
C#C[C@]1(/C=C/P(C)C)COc2ccccc21	97.5
COc1ccc(C[P@H]c2ccccc2)cc1	52.5
c1ccc(CC[P@H]Oc2ccccc2)cc1	38.6
Cc1ccc([P@](C)CC=O)c2ccccc12	35.4
CP(C)[C@H]1COc2cc3ccccc3cc21	34.0
CP(C)(=O)c1ccc(-c2ccccc2)cc1	0.0
CP(C)(=O)c1cccc(-c2ccccc2)c1	0.0